Conformers, computed (gas phase, atoms numbered as in the SMILES, hydrogens last, ±0.004 eV)

**CN(CN)[C@H]1CCCSC[C@H]1C[C@H]1C[C@@H](/C=N\O)NCN1**

conformer: shape, relative energy (eV)
1: C1-N2-C3-N4 -163°; N2-C3-N4-H27 -173°; C1-N2-C5-C6 -31°; C10-C11-C12-C13 -61°; C11-C12-C13-C14 -53°; C12 on C13 equatorial; C16 on C15 equatorial, 0.000
2: C1-N2-C3-N4 -63°; N2-C3-N4-H27 84°; C1-N2-C5-C6 -166°; C10-C11-C12-C13 -76°; C11-C12-C13-C14 171°, 0.075
3: C1-N2-C3-N4 72°; N2-C3-N4-H27 -71°; C1-N2-C5-C6 62°; C10-C11-C12-C13 -154°; C11-C12-C13-C14 175°; C12 on C13 equatorial; C16 on C15 equatorial, 0.083
4: C1-N2-C3-N4 -163°; N2-C3-N4-H27 49°; C1-N2-C5-C6 154°; C10-C11-C12-C13 -76°; C11-C12-C13-C14 -65°; C12 on C13 equatorial; C16 on C15 equatorial, 0.098
5: C1-N2-C3-N4 150°; N2-C3-N4-H27 -51°; C1-N2-C5-C6 154°; C10-C11-C12-C13 -116°; C11-C12-C13-C14 64°; C12 on C13 equatorial; C16 on C15 equatorial, 0.137

**C[S@](=O)CC(O)(O)C1CCC1**

1: C1-S2-C4-C5 165°; S2-C4-C5-O6 55°; C4-C5-O6-H17 -167°; C4-C5-O7-H18 44°; C4-C5-C8-C9 174°; hydrogen bond O7-H···O3 1.85 Å, 0.000
2: C1-S2-C4-C5 78°; S2-C4-C5-O6 -67°; C4-C5-O6-H17 172°; C4-C5-O7-H18 -45°; C4-C5-C8-C9 -174°; hydrogen bond O7-H···O3 1.79 Å, 0.007
3: C1-S2-C4-C5 165°; S2-C4-C5-O6 -67°; C4-C5-O6-H17 44°; C4-C5-O7-H18 -164°; C4-C5-C8-C9 -57°; hydrogen bond O6-H···O3 1.85 Å, 0.068
4: C1-S2-C4-C5 79°; S2-C4-C5-O6 -65°; C4-C5-O6-H17 163°; C4-C5-O7-H18 -47°; C4-C5-C8-C9 71°; hydrogen bond O7-H···O3 1.80 Å, 0.073
5: C1-S2-C4-C5 78°; S2-C4-C5-O6 -67°; C4-C5-O6-H17 171°; C4-C5-O7-H18 -44°; C4-C5-C8-C9 -59°; hydrogen bond O7-H···O3 1.79 Å, 0.090

**CC(C)(C/C=N/O)c1nccc(CN)n1**

1: C1-C2-C4-C5 177°; C2-C4-C5-N6 -119°; C5-N6-O7-H25 175°; C1-C2-C8-N9 -16°; C11-C12-C13-N14 -161°, 0.000
2: C1-C2-C4-C5 64°; C2-C4-C5-N6 -117°; C5-N6-O7-H25 180°; C1-C2-C8-N9 -173°; C11-C12-C13-N14 -134°, 0.014
3: C1-C2-C4-C5 179°; C2-C4-C5-N6 -116°; C5-N6-O7-H25 -178°; C1-C2-C8-N9 -21°; C11-C12-C13-N14 -99°, 0.023
4: C1-C2-C4-C5 177°; C2-C4-C5-N6 114°; C5-N6-O7-H25 -180°; C1-C2-C8-N9 -83°; C11-C12-C13-N14 -178°, 0.031
5: C1-C2-C4-C5 177°; C2-C4-C5-N6 -115°; C5-N6-O7-H25 179°; C1-C2-C8-N9 123°; C11-C12-C13-N14 177°, 0.039

**CC(C)(C/C=N\O)c1nccc(CN)n1**

1: C1-C2-C4-C5 178°; C2-C4-C5-N6 102°; C5-N6-O7-H25 178°; C1-C2-C8-N9 -96°; C11-C12-C13-N14 -131°, 0.000
2: C1-C2-C4-C5 58°; C2-C4-C5-N6 -102°; C5-N6-O7-H25 -178°; C1-C2-C8-N9 -132°; C11-C12-C13-N14 -136°, 0.003
3: C1-C2-C4-C5 62°; C2-C4-C5-N6 -103°; C5-N6-O7-H25 -178°; C1-C2-C8-N9 -147°; C11-C12-C13-N14 -176°, 0.015
4: C1-C2-C4-C5 177°; C2-C4-C5-N6 103°; C5-N6-O7-H25 179°; C1-C2-C8-N9 -83°; C11-C12-C13-N14 -180°, 0.019
5: C1-C2-C4-C5 53°; C2-C4-C5-N6 95°; C5-N6-O7-H25 178°; C1-C2-C8-N9 163°; C11-C12-C13-N14 -127°, 0.033